Bond dissociation enthalpies, calculated (gas phase, 298.15 K, ±0.5 kcal/mol)

**C=Cc1ccc(Cl)nn1**

bond: radicals formed, bond dissociation enthalpy (kcal/mol)
C-C: vinyl radical ([CH]=C) + Clc1cc[c]nn1, 114.5
C-H: C=Cc1c[c]c(Cl)nn1 + hydrogen atom ([H]), 112.8
C-H: [CH]=Cc1ccc(Cl)nn1 + hydrogen atom ([H]), 110.8
C-H: C=Cc1[c]cc(Cl)nn1 + hydrogen atom ([H]), 110.7
C-H: C=[C]c1ccc(Cl)nn1 + hydrogen atom ([H]), 106.4
C-Cl: C=Cc1cc[c]nn1 + chlorine atom ([Cl]), 93.1

**COc1nc(N)c[nH]1**

C-O: methoxy radical (C[O]) + Nc1c[nH][c]n1, 109.8
C-N: COc1n[c]c[nH]1 + amino radical ([NH2]), 108.2
C-H: COc1nc(N)[c][nH]1 + hydrogen atom ([H]), 108.1
C-H: [CH2]Oc1nc(N)c[nH]1 + hydrogen atom ([H]), 98.9
N-H: COc1nc([NH])c[nH]1 + hydrogen atom ([H]), 83.0
N-H: COC1=NC(N)=C[N]1 + hydrogen atom ([H]), 76.0
C-O: methyl radical ([CH3]) + Nc1c[nH]c([O])n1, 47.4

**COC(=O)C1CCN(C(=O)O)C(=O)C1**

C-O: COC(=O)C1CCN([C]=O)C(=O)C1 + hydroxyl radical ([OH]), 113.5
O-H: COC(=O)C1CCN(C([O])=O)C(=O)C1 + hydrogen atom ([H]), 112.7
C-N: COC(=O)C1CC[N]C(=O)C1 + O=[C]O, 104.9
C-O: methoxy radical (C[O]) + O=[C]C1CCN(C(=O)O)C(=O)C1, 101.6
C-H: [CH2]OC(=O)C1CCN(C(=O)O)C(=O)C1 + hydrogen atom ([H]), 99.9
C-H: COC(=O)C1[CH]CN(C(=O)O)C(=O)C1 + hydrogen atom ([H]), 99.4
C-H: COC(=O)C1C[CH]N(C(=O)O)C(=O)C1 + hydrogen atom ([H]), 94.5
C-H: COC(=O)C1[CH]C(=O)N(C(=O)O)CC1 + hydrogen atom ([H]), 93.5
C-C: CO[C]=O + O=C(O)N1CC[CH]CC1=O, 90.8
C-H: COC(=O)[C]1CCN(C(=O)O)C(=O)C1 + hydrogen atom ([H]), 90.5
C-O: methyl radical ([CH3]) + [O]C(=O)C1CCN(C(=O)O)C(=O)C1, 89.6

**COC(C)(C)c1ccc2c(c1C(C)=O)CCCC2**

C-H: COC(C)(C)c1c[c]c2c(c1C(C)=O)CCCC2 + hydrogen atom ([H]), 112.2
C-H: COC(C)(C)c1[c]cc2c(c1C(C)=O)CCCC2 + hydrogen atom ([H]), 111.0
C-H: [CH2]C(C)(OC)c1ccc2c(c1C(C)=O)CCCC2 + hydrogen atom ([H]), 102.0
C-H: COC(C)(C)c1ccc2c(c1C(C)=O)C[CH]CC2 + hydrogen atom ([H]), 98.8
C-H: COC(C)(C)c1ccc2c(c1C(C)=O)CC[CH]C2 + hydrogen atom ([H]), 98.3
C-H: [CH2]C(=O)c1c(C(C)(C)OC)ccc2c1CCCC2 + hydrogen atom ([H]), 96.7
C-H: [CH2]OC(C)(C)c1ccc2c(c1C(C)=O)CCCC2 + hydrogen atom ([H]), 96.5
C-C: CO[C](C)C + CC(=O)c1[c]ccc2c1CCCC2, 93.8
C-C: COC(C)(C)c1[c]c2c(cc1)CCCC2 + acetyl radical (C[C]=O), 91.0
C-H: COC(C)(C)c1ccc2c(c1C(C)=O)[CH]CCC2 + hydrogen atom ([H]), 86.0
C-H: COC(C)(C)c1ccc2c(c1C(C)=O)CCC[CH]2 + hydrogen atom ([H]), 85.5
C-O: methyl radical ([CH3]) + CC(=O)c1c(C(C)(C)[O])ccc2c1CCCC2, 82.8
C-C: COC(C)(C)c1ccc2c(c1[C]=O)CCCC2 + methyl radical ([CH3]), 81.1
C-O: methoxy radical (C[O]) + C[C](C)c1ccc2c(c1C(C)=O)CCCC2, 76.9
C-C: CO[C](C)c1ccc2c(c1C(C)=O)CCCC2 + methyl radical ([CH3]), 75.0

**CSc1ccc(C(F)(F)F)o1**

C-H: CSc1[c]cc(C(F)(F)F)o1 + hydrogen atom ([H]), 120.8
C-H: CSc1c[c]c(C(F)(F)F)o1 + hydrogen atom ([H]), 120.8
C-F: CSc1ccc([C](F)F)o1 + fluorine atom ([F]), 117.7
C-C: CSc1cc[c]o1 + F[C](F)F, 114.7
C-H: [CH2]Sc1ccc(C(F)(F)F)o1 + hydrogen atom ([H]), 96.2
C-S: C[S] + FC(F)(F)c1cc[c]o1, 94.3
C-S: methyl radical ([CH3]) + FC(F)(F)c1ccc([S])o1, 62.3

**FC(F)(F)c1cnc(C2CC2)nc1**

C-F: fluorine atom ([F]) + F[C](F)c1cnc(C2CC2)nc1, 119.6
C-C: FC(F)(F)c1cn[c]nc1 + [CH]1CC1, 115.1
C-C: F[C](F)F + [c]1cnc(C2CC2)nc1, 110.7
C-H: FC(F)(F)c1cnc(C2[CH]C2)nc1 + hydrogen atom ([H]), 109.2
C-H: FC(F)(F)c1[c]nc(C2CC2)nc1 + hydrogen atom ([H]), 106.7
C-H: FC(F)(F)c1cnc([C]2CC2)nc1 + hydrogen atom ([H]), 103.3